Reaction energies, computed (isolated molecules, 298.15 K, from a machine-learned potential, ±0.4 kcal/mol):

reaction: ΔH (kcal/mol) | ΔG (kcal/mol)
ClCC1CC1 → C=C1CC1 + Cl: 24.9 | 14.8
ClCC1CC1 + ClCl → ClCC1(Cl)CC1 + Cl: -28.6 | -27.8
ClCC1CC1 + C → CC1CC1 + CCl: 4.8 | 3.7
ClCC1CC1 + [H][H] → CC(C)CCl: -38.1 | -30.1